**Calculated bond lengths and angles (gas phase, atoms numbered as in the SMILES, hydrogens last)**

O=COB(O)N(CO)Cc1ncno1

bond: length (Å)
- O1=C2: 1.204
- C2-O3: 1.335
- O3-B4: 1.416
- B4-O5: 1.353
- B4-N6: 1.409
- N6-C7: 1.443
- C7-O8: 1.407
- N6-C9: 1.445
- C9-C10: 1.498
- C10:N11: 1.297
- N11:C12: 1.374
- C12:N13: 1.299
- N13:O14: 1.405
- O14:C10: 1.331

angle: value (degrees)
- O1-C2-O3: 126.2
- C2-O3-B4: 122.9
- O3-B4-O5: 123.4
- O3-B4-N6: 116.9
- O5-B4-N6: 119.7
- B4-N6-C7: 124.8
- B4-N6-C9: 118.6
- C7-N6-C9: 115.9
- N6-C7-O8: 112.4
- N6-C9-C10: 112.1
- C9-C10-N11: 128.6
- C9-C10-O14: 117.6
- N11-C10-O14: 113.8
- C10-N11-C12: 101.6

C=C[C@H](N/C=C\SC)N(C)C

bond: length (Å)
- C1=C2: 1.331
- C2-C3: 1.508
- C3-N4: 1.457
- N4-C5: 1.372
- C5=C6: 1.347
- C6-S7: 1.757
- S7-C8: 1.812
- C3-N9: 1.452
- N9-C10: 1.454
- N9-C11: 1.453

angle: value (degrees)
- C1-C2-C3: 124.9
- C2-C3-N4: 113.1
- C2-C3-N9: 109.8
- N4-C3-N9: 113.4
- C3-N4-C5: 119.8
- N4-C5-C6: 125.1
- C5-C6-S7: 121.1
- C6-S7-C8: 100.6
- C3-N9-C10: 112.8
- C3-N9-C11: 111.7
- C10-N9-C11: 110.5

CC(=O)Nc1ccc(C(N)=O)cc1

bond: length (Å)
- C1-C2: 1.510
- C2=O3: 1.214
- C2-N4: 1.373
- N4-C5: 1.402
- C5:C6: 1.399
- C6:C7: 1.382
- C7:C8: 1.395
- C8-C9: 1.492
- C9-N10: 1.367
- C9=O11: 1.217
- C8:C12: 1.392
- C12:C13: 1.390
- C13:C5: 1.395

angle: value (degrees)
- C1-C2-O3: 122.4
- C1-C2-N4: 113.8
- O3-C2-N4: 123.8
- C2-N4-C5: 128.7
- N4-C5-C6: 117.1
- N4-C5-C13: 123.4
- C6-C5-C13: 119.6
- C5-C6-C7: 120.6
- C6-C7-C8: 120.4
- C7-C8-C9: 117.7
- C7-C8-C12: 118.8
- C9-C8-C12: 123.5
- C8-C9-N10: 116.2
- C8-C9-O11: 121.9

C=C(C)[C@H]1CC[C@H](CN)C1

bond: length (Å)
- C1=C2: 1.335
- C2-C3: 1.502
- C2-C4: 1.502
- C4-C5: 1.525
- C5-C6: 1.528
- C6-C7: 1.546
- C7-C8: 1.521
- C8-N9: 1.461
- C7-C10: 1.542
- C10-C4: 1.538

angle: value (degrees)
- C1-C2-C3: 121.4
- C1-C2-C4: 123.1
- C3-C2-C4: 115.5
- C2-C4-C5: 117.5
- C2-C4-C10: 113.8
- C5-C4-C10: 102.0
- C4-C5-C6: 102.9
- C5-C6-C7: 105.4
- C6-C7-C8: 111.2
- C6-C7-C10: 105.4
- C8-C7-C10: 112.4
- C7-C8-N9: 110.9
- C7-C10-C4: 105.1

C=C(C)[C@H]1CC[C@@H](CN)C1

bond: length (Å)
- C1=C2: 1.335
- C2-C3: 1.502
- C2-C4: 1.503
- C4-C5: 1.526
- C5-C6: 1.536
- C6-C7: 1.549
- C7-C8: 1.517
- C8-N9: 1.461
- C7-C10: 1.535
- C10-C4: 1.535

angle: value (degrees)
- C1-C2-C3: 121.2
- C1-C2-C4: 123.1
- C3-C2-C4: 115.6
- C2-C4-C5: 117.2
- C2-C4-C10: 114.4
- C5-C4-C10: 101.7
- C4-C5-C6: 104.3
- C5-C6-C7: 106.1
- C6-C7-C8: 112.7
- C6-C7-C10: 105.0
- C8-C7-C10: 113.2
- C7-C8-N9: 110.7
- C7-C10-C4: 104.2